## Calculated conformers (isolated molecules, atoms numbered as in the SMILES, hydrogens last, machine-learned potential, ±0.4 kJ/mol)

### CSc1nc(NC(C)=O)c[nH]1

conformer: shape | energy above the lowest (kJ/mol)
1: C1-S2-C3-N4 2°; N4-C5-N6-C7 179°; C5-N6-C7-C8 -178° | 0.0
2: C1-S2-C3-N4 0°; N4-C5-N6-C7 -178°; C5-N6-C7-C8 -1° | 17.3
3: C1-S2-C3-N4 0°; N4-C5-N6-C7 -1°; C5-N6-C7-C8 -1° | 22.9

### FC(F)(F)O/C=C/[C@@H]1CO1

1: F1-C2-O5-C6 -60°; C2-O5-C6-C7 -165°; C6-C7-C8-C9 73° | 0.0
2: F1-C2-O5-C6 60°; C2-O5-C6-C7 2°; C6-C7-C8-C9 75° | 4.6
3: F1-C2-O5-C6 -60°; C2-O5-C6-C7 178°; C6-C7-C8-C9 -37° | 6.4
4: F1-C2-O5-C6 61°; C2-O5-C6-C7 0°; C6-C7-C8-C9 -38° | 11.5

### CC[C@H]1CC[C@@](C)([C@@H](O)[N+](=O)[O-])CC1

1: C1-C2-C3-C4 63°; C5-C6-C8-O9 178°; C6-C8-O9-H29 83°; C6-C8-N10-O11 -94°; C2 on C3 axial; C7 on C6 axial; C8 on C6 equatorial | 0.0
2: C1-C2-C3-C4 63°; C5-C6-C8-O9 60°; C6-C8-O9-H29 78°; C6-C8-N10-O11 87°; C2 on C3 equatorial; C7 on C6 equatorial; C8 on C6 axial | 5.1
3: C1-C2-C3-C4 175°; C5-C6-C8-O9 62°; C6-C8-O9-H29 78°; C6-C8-N10-O11 -91°; C2 on C3 equatorial; C7 on C6 equatorial; C8 on C6 axial | 5.1
4: C1-C2-C3-C4 -63°; C5-C6-C8-O9 61°; C6-C8-O9-H29 78°; C6-C8-N10-O11 87°; C2 on C3 equatorial; C7 on C6 equatorial; C8 on C6 axial | 8.3
5: C1-C2-C3-C4 179°; C5-C6-C8-O9 -175°; C6-C8-O9-H29 75°; C6-C8-N10-O11 -90° | 11.5

### CC[C@H]1CC[C@](C)([C@@H](O)[N+](=O)[O-])CC1

1: C1-C2-C3-C4 174°; C5-C6-C8-O9 61°; C6-C8-O9-H29 82°; C6-C8-N10-O11 85°; C2 on C3 equatorial; C7 on C6 axial; C8 on C6 equatorial | 0.0
2: C1-C2-C3-C4 65°; C5-C6-C8-O9 -57°; C6-C8-O9-H29 81°; C6-C8-N10-O11 86°; C2 on C3 equatorial; C7 on C6 axial; C8 on C6 equatorial | 1.0
3: C1-C2-C3-C4 -63°; C5-C6-C8-O9 60°; C6-C8-O9-H29 82°; C6-C8-N10-O11 85°; C2 on C3 equatorial; C7 on C6 axial; C8 on C6 equatorial | 3.5
4: C1-C2-C3-C4 65°; C5-C6-C8-O9 60°; C6-C8-O9-H29 77°; C6-C8-N10-O11 -92°; C2 on C3 axial; C7 on C6 equatorial; C8 on C6 axial | 6.3
5: C1-C2-C3-C4 179°; C5-C6-C8-O9 66°; C6-C8-O9-H29 76°; C6-C8-N10-O11 -90° | 18.3

### CC(=O)NC[C@@H](O)[C@@H](O)C=O

1: C1-C2-N4-C5 177°; C2-N4-C5-C6 70°; N4-C5-C6-O7 -81°; C5-C6-O7-H19 32°; C5-C6-C8-O9 48°; hydrogen bond O7-H···O3 1.82 Å; hydrogen bond O9-H···O11 2.02 Å | 0.0
2: C1-C2-N4-C5 -173°; C2-N4-C5-C6 -72°; N4-C5-C6-O7 80°; C5-C6-O7-H19 -33°; C5-C6-C8-O9 60°; hydrogen bond O7-H···O3 1.80 Å; hydrogen bond O9-H···O11 2.01 Å | 3.2
3: C1-C2-N4-C5 177°; C2-N4-C5-C6 80°; N4-C5-C6-O7 -45°; C5-C6-O7-H19 -26°; C5-C6-C8-O9 180°; hydrogen bond N4-H···O11 2.23 Å; hydrogen bond O7-H···O3 1.88 Å; hydrogen bond O9-H···O7 2.14 Å | 12.7
4: C1-C2-N4-C5 -180°; C2-N4-C5-C6 70°; N4-C5-C6-O7 107°; C5-C6-O7-H19 178°; C5-C6-C8-O9 57°; hydrogen bond O7-H···O11 1.98 Å; hydrogen bond O9-H···O3 1.84 Å | 15.8
5: C1-C2-N4-C5 171°; C2-N4-C5-C6 -81°; N4-C5-C6-O7 162°; C5-C6-O7-H19 -66°; C5-C6-C8-O9 51°; hydrogen bond O9-H···O11 2.00 Å | 18.2